# Conformers, calculated (isolated molecules, atoms numbered as in the SMILES, hydrogens last, from a machine-learned potential, ±0.4 kJ/mol)

## C=CC/N=C\C=C/C#N

{"conformer": "1", "shape": "C1-C2-C3-N4 -8°; C2-C3-N4-C5 86°; N4-C5-C6-C7 177°", "relative_energy_kj_per_mol": 0.0}
{"conformer": "2", "shape": "C1-C2-C3-N4 130°; C2-C3-N4-C5 -88°; N4-C5-C6-C7 -179°", "relative_energy_kj_per_mol": 1.7}
{"conformer": "3", "shape": "C1-C2-C3-N4 0°; C2-C3-N4-C5 -180°; N4-C5-C6-C7 -180°", "relative_energy_kj_per_mol": 2.8}
{"conformer": "4", "shape": "C1-C2-C3-N4 119°; C2-C3-N4-C5 85°; N4-C5-C6-C7 180°", "relative_energy_kj_per_mol": 4.1}

17
C=CC/N=C\C=C/C#N conformer 1, 0.0 kJ/mol
C -1.586 1.669 0.748
C -0.545 1.557 1.569
C 0.242 0.303 1.826
N -0.346 -0.879 1.220
C -0.063 -1.161 0.007
C 0.784 -0.390 -0.907
C 1.068 -0.798 -2.156
C 0.591 -2.032 -2.699
N 0.218 -3.027 -3.162
H -1.967 0.825 0.192
H -2.091 2.616 0.627
H -0.205 2.424 2.123
H 1.280 0.460 1.511
H 0.273 0.131 2.902
H -0.510 -2.063 -0.404
H 1.175 0.563 -0.583
H 1.680 -0.198 -2.813

17
C=CC/N=C\C=C/C#N conformer 2, 1.7 kJ/mol
C 1.375 -2.184 -0.912
C 1.669 -1.427 0.143
C 1.782 0.066 0.092
N 0.983 0.666 1.160
C -0.246 0.939 0.948
C -1.014 0.706 -0.277
C -2.309 1.043 -0.399
C -3.053 1.672 0.648
N -3.677 2.179 1.482
H 1.312 -3.259 -0.833
H 1.200 -1.747 -1.887
H 1.839 -1.882 1.111
H 1.513 0.428 -0.904
H 2.814 0.361 0.278
H -0.796 1.380 1.775
H -0.539 0.218 -1.114
H -2.854 0.841 -1.310

17
C=CC/N=C\C=C/C#N conformer 3, 2.8 kJ/mol
C -2.282 -2.371 -0.726
C -1.129 -2.455 -0.067
C -0.197 -1.309 0.189
N -0.701 -0.061 -0.367
C -0.013 1.004 -0.230
C 1.278 1.136 0.447
C 1.939 2.302 0.546
C 1.440 3.526 -0.003
N 1.058 4.529 -0.438
H -2.622 -1.429 -1.127
H -2.898 -3.246 -0.870
H -0.802 -3.409 0.329
H -0.047 -1.209 1.270
H 0.783 -1.546 -0.240
H -0.424 1.915 -0.659
H 1.729 0.261 0.892
H 2.890 2.364 1.054

17
C=CC/N=C\C=C/C#N conformer 4, 4.1 kJ/mol
C -2.796 1.743 -0.301
C -1.768 0.909 -0.169
C -0.707 0.722 -1.211
N 0.605 1.080 -0.674
C 1.278 0.208 -0.028
C 0.898 -1.175 0.268
C 1.687 -2.018 0.955
C 2.976 -1.646 1.451
N 4.023 -1.367 1.863
H -3.544 1.842 0.473
H -2.914 2.350 -1.189
H -1.660 0.326 0.740
H -0.726 -0.306 -1.588
H -0.907 1.382 -2.052
H 2.244 0.525 0.358
H -0.062 -1.544 -0.062
H 1.373 -3.030 1.165

## C=CC/N=C\C=C\C#N

{"conformer": "1", "shape": "C1-C2-C3-N4 8°; C2-C3-N4-C5 -86°; N4-C5-C6-C7 -178°", "relative_energy_kj_per_mol": 0.0}
{"conformer": "2", "shape": "C1-C2-C3-N4 -129°; C2-C3-N4-C5 89°; N4-C5-C6-C7 180°", "relative_energy_kj_per_mol": 1.1}
{"conformer": "3", "shape": "C1-C2-C3-N4 -1°; C2-C3-N4-C5 180°; N4-C5-C6-C7 -180°", "relative_energy_kj_per_mol": 2.5}
{"conformer": "4", "shape": "C1-C2-C3-N4 119°; C2-C3-N4-C5 86°; N4-C5-C6-C7 -179°", "relative_energy_kj_per_mol": 3.5}

17
C=CC/N=C\C=C\C#N conformer 1, 0.0 kJ/mol
C -0.551 1.133 2.037
C -1.306 0.067 1.783
C -0.838 -1.215 1.158
N 0.606 -1.287 1.005
C 1.142 -0.789 -0.040
C 0.479 -0.096 -1.145
C 1.192 0.337 -2.197
C 0.590 1.028 -3.292
N 0.115 1.586 -4.189
H -0.979 2.015 2.490
H 0.506 1.147 1.815
H -2.359 0.086 2.039
H -1.134 -2.041 1.806
H -1.365 -1.364 0.210
H 2.224 -0.873 -0.122
H -0.584 0.092 -1.103
H 2.260 0.175 -2.254

17
C=CC/N=C\C=C\C#N conformer 2, 1.1 kJ/mol
C 2.137 -1.393 0.466
C 1.870 -0.868 -0.728
C 1.466 0.560 -0.938
N 0.254 0.619 -1.753
C -0.886 0.583 -1.181
C -1.178 0.476 0.249
C -2.450 0.459 0.679
C -2.784 0.339 2.061
N -3.069 0.243 3.180
H 2.433 -2.426 0.574
H 2.078 -0.798 1.369
H 1.930 -1.480 -1.620
H 1.364 1.063 0.027
H 2.241 1.081 -1.500
H -1.758 0.619 -1.831
H -0.372 0.385 0.962
H -3.275 0.537 -0.016

17
C=CC/N=C\C=C\C#N conformer 3, 2.5 kJ/mol
C 2.047 2.003 1.945
C 2.187 1.373 0.782
C 1.132 0.540 0.118
N -0.092 0.480 0.904
C -1.079 -0.192 0.460
C -1.155 -0.947 -0.790
C -2.276 -1.607 -1.119
C -2.395 -2.359 -2.326
N -2.505 -2.973 -3.302
H 1.123 1.946 2.499
H 2.858 2.586 2.354
H 3.123 1.442 0.240
H 0.925 0.955 -0.874
H 1.527 -0.469 -0.045
H -1.977 -0.213 1.076
H -0.302 -0.974 -1.453
H -3.142 -1.592 -0.470

17
C=CC/N=C\C=C\C#N conformer 4, 3.5 kJ/mol
C -1.319 -1.563 -2.551
C -0.843 -0.902 -1.499
C -0.011 -1.535 -0.424
N 1.306 -0.904 -0.362
C 1.460 0.153 0.336
C 0.458 0.868 1.128
C 0.793 1.982 1.799
C -0.154 2.713 2.578
N -0.913 3.315 3.214
H -1.117 -2.617 -2.687
H -1.921 -1.070 -3.300
H -1.045 0.159 -1.393
H -0.533 -1.483 0.537
H 0.141 -2.586 -0.658
H 2.456 0.592 0.343
H -0.561 0.509 1.168
H 1.802 2.369 1.771

## C=CC/N=C\C=C\C(C)(C)C

{"conformer": "1", "shape": "C1-C2-C3-N4 8°; C2-C3-N4-C5 -84°; N4-C5-C6-C7 179°; C6-C7-C8-C9 120°", "relative_energy_kj_per_mol": 0.0}
{"conformer": "2", "shape": "C1-C2-C3-N4 -8°; C2-C3-N4-C5 86°; N4-C5-C6-C7 177°; C6-C7-C8-C9 -122°", "relative_energy_kj_per_mol": 0.0}
{"conformer": "3", "shape": "C1-C2-C3-N4 129°; C2-C3-N4-C5 -85°; N4-C5-C6-C7 -180°; C6-C7-C8-C9 -122°", "relative_energy_kj_per_mol": 1.2}
{"conformer": "4", "shape": "C1-C2-C3-N4 0°; C2-C3-N4-C5 180°; N4-C5-C6-C7 -180°; C6-C7-C8-C9 -121°", "relative_energy_kj_per_mol": 1.6}
{"conformer": "5", "shape": "C1-C2-C3-N4 -121°; C2-C3-N4-C5 -84°; N4-C5-C6-C7 -179°; C6-C7-C8-C9 -120°", "relative_energy_kj_per_mol": 3.3}

## C=CC/N=C/C=C/C(F)(F)F

{"conformer": "1", "shape": "C1-C2-C3-N4 127°; C2-C3-N4-C5 -122°; N4-C5-C6-C7 180°; C6-C7-C8-F9 1°", "relative_energy_kj_per_mol": 0.0}
{"conformer": "2", "shape": "C1-C2-C3-N4 -5°; C2-C3-N4-C5 119°; N4-C5-C6-C7 180°; C6-C7-C8-F9 -1°", "relative_energy_kj_per_mol": 0.4}
{"conformer": "3", "shape": "C1-C2-C3-N4 0°; C2-C3-N4-C5 -180°; N4-C5-C6-C7 -179°; C6-C7-C8-F9 121°", "relative_energy_kj_per_mol": 7.3}
{"conformer": "4", "shape": "C1-C2-C3-N4 6°; C2-C3-N4-C5 -116°; N4-C5-C6-C7 8°; C6-C7-C8-F9 1°", "relative_energy_kj_per_mol": 8.5}

19
C=CC/N=C/C=C/C(F)(F)F conformer 1, 0.0 kJ/mol
C -1.054 0.951 3.669
C -1.524 0.138 2.727
C -1.750 0.561 1.308
N -1.069 -0.350 0.401
C -0.211 0.158 -0.388
C 0.516 -0.683 -1.332
C 1.417 -0.174 -2.173
C 2.170 -0.999 -3.160
F 1.827 -2.286 -3.129
F 3.490 -0.929 -2.939
F 1.963 -0.557 -4.408
H -0.917 0.615 4.686
H -0.796 1.979 3.445
H -1.767 -0.891 2.960
H -1.434 1.602 1.170
H -2.817 0.494 1.078
H 0.013 1.231 -0.397
H 0.287 -1.739 -1.323
H 1.655 0.881 -2.193

19
C=CC/N=C/C=C/C(F)(F)F conformer 2, 0.4 kJ/mol
C 0.605 1.254 -3.066
C 1.712 0.613 -2.698
C 2.023 0.153 -1.305
N 1.025 0.582 -0.347
C 0.397 -0.331 0.277
C -0.618 0.014 1.266
C -1.299 -0.921 1.930
C -2.339 -0.601 2.948
F -2.495 0.710 3.135
F -3.530 -1.101 2.593
F -2.030 -1.143 4.135
H 0.454 1.547 -4.094
H -0.163 1.505 -2.348
H 2.471 0.380 -3.436
H 2.149 -0.939 -1.304
H 2.978 0.586 -0.998
H 0.588 -1.396 0.105
H -0.793 1.067 1.439
H -1.136 -1.978 1.767

19
C=CC/N=C/C=C/C(F)(F)F conformer 3, 7.3 kJ/mol
C -3.068 -0.254 2.070
C -2.423 -1.408 1.922
C -1.158 -1.594 1.141
N -0.684 -0.356 0.536
C 0.388 -0.435 -0.145
C 0.939 0.750 -0.790
C 2.055 0.698 -1.519
C 2.645 1.892 -2.188
F 3.893 2.116 -1.753
F 1.942 3.005 -1.978
F 2.725 1.711 -3.513
H -2.697 0.651 1.614
H -3.978 -0.204 2.649
H -2.811 -2.306 2.388
H -0.384 -2.001 1.801
H -1.324 -2.344 0.361
H 0.936 -1.375 -0.278
H 0.399 1.676 -0.651
H 2.605 -0.221 -1.668

19
C=CC/N=C/C=C/C(F)(F)F conformer 4, 8.5 kJ/mol
C -2.677 -0.322 -1.422
C -2.828 -1.091 -0.347
C -1.806 -1.263 0.739
N -0.670 -0.386 0.561
C 0.457 -0.932 0.351
C 1.676 -0.132 0.152
C 1.704 1.188 0.328
C 2.932 2.004 0.124
F 3.981 1.279 -0.276
F 3.289 2.629 1.254
F 2.730 2.955 -0.798
H -3.458 -0.251 -2.164
H -1.779 0.259 -1.575
H -3.741 -1.658 -0.212
H -1.505 -2.319 0.791
H -2.270 -1.014 1.697
H 0.569 -2.020 0.305
H 2.574 -0.658 -0.143
H 0.822 1.734 0.632

## C=CC/N=C\C=C\C(F)(F)F

{"conformer": "1", "shape": "C1-C2-C3-N4 8°; C2-C3-N4-C5 -86°; N4-C5-C6-C7 -177°; C6-C7-C8-F9 1°", "relative_energy_kj_per_mol": 0.0}
{"conformer": "2", "shape": "C1-C2-C3-N4 0°; C2-C3-N4-C5 180°; N4-C5-C6-C7 180°; C6-C7-C8-F9 0°", "relative_energy_kj_per_mol": 2.2}
{"conformer": "3", "shape": "C1-C2-C3-N4 119°; C2-C3-N4-C5 86°; N4-C5-C6-C7 179°; C6-C7-C8-F9 119°", "relative_energy_kj_per_mol": 3.4}
{"conformer": "4", "shape": "C1-C2-C3-N4 -9°; C2-C3-N4-C5 102°; N4-C5-C6-C7 -45°; C6-C7-C8-F9 -2°", "relative_energy_kj_per_mol": 9.3}

19
C=CC/N=C\C=C\C(F)(F)F conformer 1, 0.0 kJ/mol
C -0.629 2.418 -1.003
C 0.225 2.544 0.010
C 1.426 1.678 0.258
N 1.707 0.758 -0.831
C 1.120 -0.373 -0.849
C 0.132 -0.892 0.103
C -0.353 -2.127 -0.032
C -1.362 -2.714 0.896
F -1.732 -1.870 1.859
F -0.881 -3.815 1.489
F -2.467 -3.081 0.235
H -0.504 1.658 -1.761
H -1.470 3.088 -1.101
H 0.073 3.329 0.742
H 2.299 2.322 0.368
H 1.303 1.162 1.217
H 1.366 -1.038 -1.676
H -0.220 -0.260 0.906
H -0.035 -2.786 -0.830

19
C=CC/N=C\C=C\C(F)(F)F conformer 2, 2.2 kJ/mol
C -3.396 1.309 1.455
C -2.744 0.149 1.484
C -1.419 -0.113 0.833
N -0.907 1.063 0.145
C 0.214 0.986 -0.455
C 1.097 -0.181 -0.552
C 2.249 -0.111 -1.221
C 3.186 -1.263 -1.354
F 2.746 -2.361 -0.736
F 4.386 -0.967 -0.839
F 3.380 -1.577 -2.641
H -2.986 2.162 0.935
H -4.349 1.416 1.951
H -3.172 -0.696 2.011
H -1.527 -0.947 0.131
H -0.708 -0.443 1.598
H 0.565 1.885 -0.959
H 0.810 -1.108 -0.076
H 2.574 0.797 -1.711

19
C=CC/N=C\C=C\C(F)(F)F conformer 3, 3.4 kJ/mol
C -1.163 -2.517 -2.368
C -0.726 -1.598 -1.511
C 0.602 -0.913 -1.633
N 0.419 0.529 -1.789
C 0.305 1.258 -0.749
C 0.338 0.845 0.658
C 0.213 1.747 1.633
C 0.244 1.392 3.081
F 1.263 2.001 3.700
F 0.376 0.081 3.289
F -0.877 1.786 3.697
H -0.564 -2.819 -3.216
H -2.126 -2.991 -2.243
H -1.350 -1.298 -0.676
H 1.112 -1.276 -2.523
H 1.232 -1.155 -0.771
H 0.160 2.324 -0.917
H 0.457 -0.199 0.910
H 0.087 2.802 1.427

19
C=CC/N=C\C=C\C(F)(F)F conformer 4, 9.3 kJ/mol
C -2.235 0.532 1.201
C -1.261 1.438 1.147
C 0.189 1.173 1.426
N 0.421 -0.152 1.968
C 0.862 -1.090 1.227
C 1.183 -1.086 -0.217
C 0.409 -0.560 -1.165
C 0.755 -0.631 -2.614
F 1.922 -1.234 -2.846
F 0.825 0.597 -3.146
F -0.183 -1.298 -3.299
H -2.036 -0.493 1.480
H -3.257 0.806 0.982
H -1.493 2.463 0.880
H 0.768 1.373 0.518
H 0.524 1.884 2.184
H 1.056 -2.038 1.726
H 2.085 -1.612 -0.505
H -0.532 -0.071 -0.947

## C=CC/N=C/C=C/OC

{"conformer": "1", "shape": "C1-C2-C3-N4 -5°; C2-C3-N4-C5 117°; N4-C5-C6-C7 -180°; C6-C7-O8-C9 0°", "relative_energy_kj_per_mol": 0.0}
{"conformer": "2", "shape": "C1-C2-C3-N4 123°; C2-C3-N4-C5 117°; N4-C5-C6-C7 180°; C6-C7-O8-C9 0°", "relative_energy_kj_per_mol": 2.6}
{"conformer": "3", "shape": "C1-C2-C3-N4 4°; C2-C3-N4-C5 -118°; N4-C5-C6-C7 -179°; C6-C7-O8-C9 -179°", "relative_energy_kj_per_mol": 10.0}
{"conformer": "4", "shape": "C1-C2-C3-N4 -6°; C2-C3-N4-C5 115°; N4-C5-C6-C7 -7°; C6-C7-O8-C9 -1°", "relative_energy_kj_per_mol": 10.2}